Isomers (calculated, isolated molecules, 298.15 K, machine-learned potential, ±0.8 kJ/mol)

**C4H8O3S**

isomer                      relative enthalpy (kJ/mol)
CS(=O)(=O)[C@@H]1C[C@H]1O   3.8
CS(=O)(=O)[C@@H]1C[C@@H]1O  0.0

**C5H11NO2**

isomer         relative enthalpy (kJ/mol)
CO/C(C)=N\CCO  16.9
CO/C(C)=N/CCO  0.0